**Enthalpies of isomers, computed (gas phase, 298.15 K)**

**C8H7NO4 (±0.6 kcal/mol)**

| isomer | enthalpy above the lowest of these (kcal/mol) |
| --- | --- |
| O=C(C[N+](=O)[O-])Oc1ccccc1 | 0.0 |
| O=C(CO)c1ccc([N+](=O)[O-])cc1 | 2.4 |
| O=C(COc1ccccc1)[N+](=O)[O-] | 18.3 |
| O=[N+]([O-])c1ccc([C@H]2O[C@H]2O)cc1 | 22.5 |
| O=[N+]([O-])[C@H]1O[C@@H]1Oc1ccccc1 | 35.3 |
| O=[N+]([O-])c1ccc([C@H]2COO2)cc1 | 82.9 |

**C9H18OSi (±0.2 kcal/mol)**

| isomer | enthalpy above the lowest of these (kcal/mol) |
| --- | --- |
| C=CC/C=C/OC[Si](C)(C)C | 0.0 |
| C=CC/C=C\OC[Si](C)(C)C | 1.2 |